**Calculated reaction energies (isolated molecules, 298.15 K, ±3 kJ/mol)**

reaction: reaction enthalpy (kJ/mol) | ΔG (kJ/mol)
ClC1CNCc2cc[nH]c21 + Cl (hydrogen chloride) = c1cc2c([nH]1)CCNC2 + ClCl (chlorine): 132.3 | 130.3
ClC1CSc2cc[nH]c21 + Cl (hydrogen chloride) = c1cc2c([nH]1)CCS2 + ClCl (chlorine): 129.3 | 127.4
O=S1CCc2cc[nH]c2C1 + O (water) = c1cc2c([nH]1)CSCC2 + OO (hydrogen peroxide): 219.5 | 213.5
ClC1CNc2[nH]ccc2C1 + Cl (hydrogen chloride) = c1cc2c([nH]1)NCCC2 + ClCl (chlorine): 130.9 | 128.8